# Isomers (calculated, isolated molecules, 298.15 K)

## C14H20ClNO5S (±1.3 kJ/mol)

{"isomer": "C#CN1C[C@@](Cl)(C(C)=O)CCC[C@H](S(C)(=O)=O)[C@@H]1C(=O)OC", "enthalpy_above_the_lowest_of_these_kj_per_mol": 11.3}
{"isomer": "C#CN1C[C@@](Cl)(C(C)=O)CCC[C@@H](S(C)(=O)=O)[C@H]1C(=O)OC", "enthalpy_above_the_lowest_of_these_kj_per_mol": 11.0}
{"isomer": "C#CN1C[C@@](Cl)(C(C)=O)CCC[C@H](S(C)(=O)=O)[C@H]1C(=O)OC", "enthalpy_above_the_lowest_of_these_kj_per_mol": 0.6}
{"isomer": "C#CN1C[C@@](Cl)(C(C)=O)CCC[C@@H](S(C)(=O)=O)[C@@H]1C(=O)OC", "enthalpy_above_the_lowest_of_these_kj_per_mol": 0.0}

## C7H10N2O4S2 (±1 kJ/mol)

{"isomer": "CCOc1cc(/C=N\\O)c(S(N)(=O)=O)s1", "enthalpy_above_the_lowest_of_these_kj_per_mol": 8.7}
{"isomer": "CCOc1cc(/C=N/O)c(S(N)(=O)=O)s1", "enthalpy_above_the_lowest_of_these_kj_per_mol": 0.0}

## C11H8F6 (±1.1 kJ/mol)

{"isomer": "FC(F)(F)C/C=C\\c1cccc(C(F)(F)F)c1", "enthalpy_above_the_lowest_of_these_kj_per_mol": 6.6}
{"isomer": "FC(F)(F)C/C=C/c1cccc(C(F)(F)F)c1", "enthalpy_above_the_lowest_of_these_kj_per_mol": 0.0}

## C18H31NO2 (±1.3 kJ/mol)

{"isomer": "CC[C@@]12CC[C@H]1CC[C@@](NC(=O)C1CCCCC1)(OC)C2", "enthalpy_above_the_lowest_of_these_kj_per_mol": 51.2}
{"isomer": "CC[C@@]12CC[C@H]1CC[C@](NC(=O)C1CCCCC1)(OC)C2", "enthalpy_above_the_lowest_of_these_kj_per_mol": 44.0}
{"isomer": "CC[C@@]12CC[C@@H]1CC[C@](NC(=O)C1CCCCC1)(OC)C2", "enthalpy_above_the_lowest_of_these_kj_per_mol": 5.8}
{"isomer": "CC[C@@]12CC[C@@H]1CC[C@@](NC(=O)C1CCCCC1)(OC)C2", "enthalpy_above_the_lowest_of_these_kj_per_mol": 0.0}

## C6H8F2O2 (±0.8 kJ/mol)

{"isomer": "O=C1OC[C@@H](CF)[C@H]1CF", "enthalpy_above_the_lowest_of_these_kj_per_mol": 4.6}
{"isomer": "O=C1OC[C@@H](CF)[C@@H]1CF", "enthalpy_above_the_lowest_of_these_kj_per_mol": 0.0}

## C9H12NOP (±0.9 kJ/mol)

{"isomer": "CP(C)/C(=N\\O)c1ccccc1", "enthalpy_above_the_lowest_of_these_kj_per_mol": 4.9}
{"isomer": "CP(C)/C(=N/O)c1ccccc1", "enthalpy_above_the_lowest_of_these_kj_per_mol": 0.0}

## C8H6N4O (±2 kJ/mol)

{"isomer": "O/N=C/c1ccc2cnnnc2c1", "enthalpy_above_the_lowest_of_these_kj_per_mol": 363.6}
{"isomer": "O/N=C/c1cnc2ncncc2c1", "enthalpy_above_the_lowest_of_these_kj_per_mol": 214.5}
{"isomer": "c1ccc(Oc2nccnn2)nc1", "enthalpy_above_the_lowest_of_these_kj_per_mol": 202.0}
{"isomer": "NC(=O)c1ccc2cnnnc2c1", "enthalpy_above_the_lowest_of_these_kj_per_mol": 158.7}
{"isomer": "NC(=O)c1cncc2cncnc12", "enthalpy_above_the_lowest_of_these_kj_per_mol": 0.0}

## C5H12N2O2Si (±0.8 kJ/mol)

{"isomer": "N[C@@H]([SiH3])C(=O)NC[C@@H]1CO1", "enthalpy_above_the_lowest_of_these_kj_per_mol": 0.8}
{"isomer": "N[C@@H]([SiH3])C(=O)NC[C@H]1CO1", "enthalpy_above_the_lowest_of_these_kj_per_mol": 0.0}